# Calculated enthalpies of homolysis (gas phase, 298.15 K, ±0.5 kcal/mol)

## C=CC1CC(SC)C1C

{"bond": "C-S", "radicals_formed": "C=CC1CC([S])C1C + methyl radical ([CH3])", "enthalpy_of_homolysis_kcal_per_mol": 72.7}
{"bond": "C-S", "radicals_formed": "C=CC1C[CH]C1C + C[S]", "enthalpy_of_homolysis_kcal_per_mol": 75.5}
{"bond": "C-H", "radicals_formed": "C=C[C]1CC(SC)C1C + hydrogen atom ([H])", "enthalpy_of_homolysis_kcal_per_mol": 85.4}
{"bond": "C-C", "radicals_formed": "C=CC1[CH]C(SC)C1 + methyl radical ([CH3])", "enthalpy_of_homolysis_kcal_per_mol": 91.9}
{"bond": "C-H", "radicals_formed": "[CH2]SC1CC(C=C)C1C + hydrogen atom ([H])", "enthalpy_of_homolysis_kcal_per_mol": 93.4}
{"bond": "C-H", "radicals_formed": "C=CC1C[C](SC)C1C + hydrogen atom ([H])", "enthalpy_of_homolysis_kcal_per_mol": 94.6}
{"bond": "C-H", "radicals_formed": "C=CC1CC(SC)[C]1C + hydrogen atom ([H])", "enthalpy_of_homolysis_kcal_per_mol": 98.2}
{"bond": "C-H", "radicals_formed": "[CH2]C1C(C=C)CC1SC + hydrogen atom ([H])", "enthalpy_of_homolysis_kcal_per_mol": 100.8}
{"bond": "C-H", "radicals_formed": "C=CC1[CH]C(SC)C1C + hydrogen atom ([H])", "enthalpy_of_homolysis_kcal_per_mol": 101.0}
{"bond": "C-C", "radicals_formed": "vinyl radical ([CH]=C) + CSC1C[CH]C1C", "enthalpy_of_homolysis_kcal_per_mol": 102.7}
{"bond": "C-H", "radicals_formed": "C=[C]C1CC(SC)C1C + hydrogen atom ([H])", "enthalpy_of_homolysis_kcal_per_mol": 107.5}
{"bond": "C-H", "radicals_formed": "[CH]=CC1CC(SC)C1C + hydrogen atom ([H])", "enthalpy_of_homolysis_kcal_per_mol": 111.2}

## CCCOCC(C)C

{"bond": "C-C", "radicals_formed": "[CH2]OCCC + isopropyl radical (C[CH]C)", "enthalpy_of_homolysis_kcal_per_mol": 85.4}
{"bond": "C-O", "radicals_formed": "[CH2]CC + CC(C)C[O]", "enthalpy_of_homolysis_kcal_per_mol": 86.0}
{"bond": "C-C", "radicals_formed": "ethyl radical ([CH2]C) + [CH2]OCC(C)C", "enthalpy_of_homolysis_kcal_per_mol": 86.3}
{"bond": "C-O", "radicals_formed": "CCC[O] + [CH2]C(C)C", "enthalpy_of_homolysis_kcal_per_mol": 86.5}
{"bond": "C-C", "radicals_formed": "C[CH]COCCC + methyl radical ([CH3])", "enthalpy_of_homolysis_kcal_per_mol": 89.7}
{"bond": "C-C", "radicals_formed": "methyl radical ([CH3]) + [CH2]COCC(C)C", "enthalpy_of_homolysis_kcal_per_mol": 90.5}
{"bond": "C-H", "radicals_formed": "CC[CH]OCC(C)C + hydrogen atom ([H])", "enthalpy_of_homolysis_kcal_per_mol": 95.3}
{"bond": "C-H", "radicals_formed": "CCCO[CH]C(C)C + hydrogen atom ([H])", "enthalpy_of_homolysis_kcal_per_mol": 95.4}
{"bond": "C-H", "radicals_formed": "CCCOC[C](C)C + hydrogen atom ([H])", "enthalpy_of_homolysis_kcal_per_mol": 98.0}
{"bond": "C-H", "radicals_formed": "C[CH]COCC(C)C + hydrogen atom ([H])", "enthalpy_of_homolysis_kcal_per_mol": 99.6}
{"bond": "C-H", "radicals_formed": "[CH2]CCOCC(C)C + hydrogen atom ([H])", "enthalpy_of_homolysis_kcal_per_mol": 101.7}
{"bond": "C-H", "radicals_formed": "[CH2]C(C)COCCC + hydrogen atom ([H])", "enthalpy_of_homolysis_kcal_per_mol": 101.8}

## C#CC(C)(C)CC=C

{"bond": "C-C", "radicals_formed": "C#C[C](C)C + allyl radical ([CH2]C=C)", "enthalpy_of_homolysis_kcal_per_mol": 62.0}
{"bond": "C-C", "radicals_formed": "C#C[C](C)CC=C + methyl radical ([CH3])", "enthalpy_of_homolysis_kcal_per_mol": 77.3}
{"bond": "C-H", "radicals_formed": "C#CC(C)(C)[CH]C=C + hydrogen atom ([H])", "enthalpy_of_homolysis_kcal_per_mol": 88.5}
{"bond": "C-C", "radicals_formed": "C#CC([CH2])(C)C + vinyl radical ([CH]=C)", "enthalpy_of_homolysis_kcal_per_mol": 102.1}
{"bond": "C-H", "radicals_formed": "C#CC([CH2])(C)CC=C + hydrogen atom ([H])", "enthalpy_of_homolysis_kcal_per_mol": 103.2}
{"bond": "C-H", "radicals_formed": "C#CC(C)(C)C[C]=C + hydrogen atom ([H])", "enthalpy_of_homolysis_kcal_per_mol": 108.1}
{"bond": "C-H", "radicals_formed": "[CH]=CCC(C)(C)C#C + hydrogen atom ([H])", "enthalpy_of_homolysis_kcal_per_mol": 111.0}
{"bond": "C-C", "radicals_formed": "[C]#C + C=CC[C](C)C", "enthalpy_of_homolysis_kcal_per_mol": 122.7}
{"bond": "C-H", "radicals_formed": "[C]#CC(C)(C)CC=C + hydrogen atom ([H])", "enthalpy_of_homolysis_kcal_per_mol": 133.0}

## C=CN(C)CC1CC1

{"bond": "C-N", "radicals_formed": "C=C[N]C + [CH2]C1CC1", "enthalpy_of_homolysis_kcal_per_mol": 67.5}
{"bond": "C-N", "radicals_formed": "C=C[N]CC1CC1 + methyl radical ([CH3])", "enthalpy_of_homolysis_kcal_per_mol": 69.5}
{"bond": "C-C", "radicals_formed": "[CH2]N(C)C=C + [CH]1CC1", "enthalpy_of_homolysis_kcal_per_mol": 89.3}
{"bond": "C-H", "radicals_formed": "C=CN(C)[CH]C1CC1 + hydrogen atom ([H])", "enthalpy_of_homolysis_kcal_per_mol": 89.6}
{"bond": "C-H", "radicals_formed": "[CH2]N(C=C)CC1CC1 + hydrogen atom ([H])", "enthalpy_of_homolysis_kcal_per_mol": 91.5}
{"bond": "C-N", "radicals_formed": "vinyl radical ([CH]=C) + C[N]CC1CC1", "enthalpy_of_homolysis_kcal_per_mol": 95.7}
{"bond": "C-H", "radicals_formed": "C=CN(C)C[C]1CC1 + hydrogen atom ([H])", "enthalpy_of_homolysis_kcal_per_mol": 106.8}
{"bond": "C-H", "radicals_formed": "C=[C]N(C)CC1CC1 + hydrogen atom ([H])", "enthalpy_of_homolysis_kcal_per_mol": 106.9}
{"bond": "C-H", "radicals_formed": "C=CN(C)CC1[CH]C1 + hydrogen atom ([H])", "enthalpy_of_homolysis_kcal_per_mol": 108.7}
{"bond": "C-H", "radicals_formed": "[CH]=CN(C)CC1CC1 + hydrogen atom ([H])", "enthalpy_of_homolysis_kcal_per_mol": 112.8}